**Geometry (calculated, gas phase, Å, at the energy minimum)**

FC/C=C/C=C/C=C\c1ccccc1, C13H13F

Rotational constants (GHz): 1.602, 0.206, 0.189

27
FC/C=C/C=C/C=C\c1ccccc1 C13H13F
H -1.3269 2.0816 -1.2176
C -2.2126 1.4543 -1.2485
H 2.8894 1.1534 2.3807
C 1.5812 -1.6810 1.0370
H 5.0005 -0.0407 1.8840
C -3.3559 1.9630 -1.7304
H 0.2709 -3.4045 0.9058
F -4.4335 4.0539 -1.5378
C 2.7813 -2.3585 0.7956
H -2.9579 -0.5294 -0.7856
C 2.8640 0.1745 1.9226
C -2.0739 0.0999 -0.7620
H 0.7230 0.1031 1.8703
C -3.4672 3.3488 -2.2535
H -3.7825 3.3620 -3.2971
H 2.7490 -3.3502 0.3638
C 4.0500 -0.4977 1.6492
H -2.5230 3.8829 -2.1545
C 4.0042 -1.7702 1.0887
H -4.2526 1.3544 -1.7603
C 0.3090 -2.3392 0.7095
C 1.6404 -0.4119 1.6220
H -0.0381 0.2300 -0.2696
H 4.9208 -2.3054 0.8849
C -0.9173 -0.4029 -0.2845
C -0.7876 -1.7692 0.1707
H -1.6552 -2.4011 0.0165

FC/C=C/C=C\C=C\c1ccco1, C11H11FO

Rotational constants (GHz): 1.650, 0.267, 0.230

24
FC/C=C/C=C\C=C\c1ccco1 C11H11FO
C 0.9224 -2.0496 -1.2302
C -0.2399 0.8656 1.8662
C -1.8651 3.7236 0.5435
C 1.1311 -2.1478 0.2002
H 1.6340 -3.0429 0.5474
H -1.1611 3.0267 3.6583
H 2.1002 -2.9985 -4.0707
H 0.9875 -1.4474 2.1633
H 1.8261 -3.8902 -1.7003
H 0.5337 -3.8027 -3.8956
C -0.9104 2.1251 1.6939
O -1.2524 2.5159 0.4322
C 0.0862 0.0165 0.8707
C 0.7609 -1.2341 1.1247
H 0.0069 0.6114 2.8901
C 1.3256 -3.0046 -2.0781
C 1.1390 -2.9605 -3.5547
H 0.4257 -1.1772 -1.6328
H -2.3581 5.0275 2.2101
C -1.3027 3.0746 2.5931
H -0.1678 0.2849 -0.1462
C -1.9255 4.1156 1.8400
F 0.4989 -1.7998 -3.9480
H -2.1951 4.1678 -0.3769

Fc1ccc(/C=C/C=C\C=C\C(F)(F)F)cc1, C13H10F4

Rotational constants (GHz): 1.039, 0.125, 0.114

27
Fc1ccc(/C=C/C=C\C=C\C(F)(F)F)cc1 C13H10F4
H -2.9185 0.3922 0.4704
H -2.4289 3.1601 -3.2991
H -3.2330 1.8622 -1.3559
H -0.6238 -2.3724 3.4615
H 1.8244 -0.8094 0.3099
C -1.4498 2.7371 -3.1198
H -0.2079 1.5050 -1.9904
C -2.2395 1.4660 -1.1865
C 0.3381 -2.2839 2.9740
C 0.4480 -1.5001 1.8211
C -0.3968 3.1747 -4.0751
C -0.7428 -0.8202 1.3172
F -0.2328 4.5058 -4.0449
H -1.6553 -1.0062 1.8753
C -1.2114 1.8889 -2.1130
C 2.6527 -2.8213 2.8692
C 1.4350 -2.9482 3.5085
C 1.7028 -1.4024 1.2050
F -0.7222 2.8599 -5.3379
H 1.3557 -3.5513 4.4004
H 0.0751 0.2161 -0.3235
C -2.0559 0.6271 -0.1427
F 0.7946 2.6240 -3.8248
F 3.7220 -3.4564 3.3726
H 3.7777 -1.9912 1.2530
C 2.8076 -2.0597 1.7222
C -0.8153 0.0035 0.2536